# Reaction thermochemistry (computed, isolated molecules, 298.15 K, ±2 kJ/mol)

reaction	heat of reaction (kJ/mol)	Gibbs energy of reaction (kJ/mol)	log10 K
C1CNCCCSC1 + hydrogen peroxide (OO) -> O=S1CCCNCCC1 + water (O)	-220	-214	37.4
C1CNCCCSC1 + chlorine (ClCl) -> ClC1CCNCCCS1 + hydrogen chloride (Cl)	-119	-116	20.3
C1CNCCOC1 + chlorine (ClCl) -> ClC1CCNCCO1 + hydrogen chloride (Cl)	-134	-133	23.2
C1CNCCOC1 + chlorine (ClCl) -> ClC1CCOCCN1 + hydrogen chloride (Cl)	-152	-150	26.2
C1CNCNC1 + chlorine (ClCl) -> ClC1NCCCN1 + hydrogen chloride (Cl)	-165	-165	28.9
C1CNCNC1 + chlorine (ClCl) -> ClC1CNCNC1 + hydrogen chloride (Cl)	-136	-134	23.4
C1CNCNC23CCNCC2CSC3C1 + chlorine (ClCl) -> ClC1CCNCNC23CCNCC2CSC13 + hydrogen chloride (Cl)	-119	-116	20.3
C1CNCNC23CCNCC2CSC3C1 + chlorine (ClCl) -> ClC1NCCC23NCNCCCC2SCC13 + hydrogen chloride (Cl)	-127	-125	21.9
C1CNCOC1 + chlorine (ClCl) -> ClC1CCOCN1 + hydrogen chloride (Cl)	-132	-130	22.8
C1CNCOC1 + chlorine (ClCl) -> ClC1CCNCO1 + hydrogen chloride (Cl)	-143	-140	24.5
C1CNCSC1 + chlorine (ClCl) -> ClC1NCCCS1 + hydrogen chloride (Cl)	-131	-129	22.5
C1CNCSC1 + hydrogen peroxide (OO) -> O=S1CCCNC1 + water (O)	-222	-216	37.9